## Electron affinities of radicals, calculated (isolated molecules, 298.15 K, from a machine-learned potential, ±1.9 kJ/mol)

radical: anion, electron affinity (kJ/mol)
C[C](CC1CC1)C(=O)O: C[C-](CC1CC1)C(=O)O, 149.2
C=CC([NH])O: C=CC([NH-])O, 149.2
CC(C)[C]1CNC1=O: CC(C)[C-]1CNC1=O, 152.2
O=C[C]1CCC(F)C1: O=C[C-]1CCC(F)C1, 162.8
C=CC(N)[O]: C=CC(N)[O-], 217.3
CC(C)C1C[N]C1=O: CC(C)C1C[N-]C1=O, 266.0
CC(CC1CC1)C([O])=O: CC(CC1CC1)C(=O)[O-], 328.8